# Reaction thermochemistry, computed (gas phase, 298.15 K, from a machine-learned potential, ±0.7 kcal/mol)

reaction: type | heat of reaction (kcal/mol)
C#CCC(C)(O)OC + [H][H] -> C=CCC(C)(O)OC: hydrogenation of the C#C bond to C=C | -40.9
C#CCC(C)(O)OC + ClCl -> C#CC(Cl)C(C)(O)OC + Cl: chlorination of a saturated carbon | -25.0
C#CCC(C)(O)OC + C -> C#CCC(O)OC + CC: exchange of groups with methane | 7.0
C#CCC(C)(O)OC -> C#CCC(=C)OC + O: loss of water | 16.3
C#CCC(C)(O)OC -> C#CC=C(C)OC + O: loss of water | 10.9
C#CCC(C)(O)OC + C -> C#CC + COC(C)(C)O: exchange of groups with methane | 2.1
C#CCC(C)(O)OC + ClCl -> C#CCC(O)(CCl)OC + Cl: chlorination of a saturated carbon | -27.0
CC(=O)OC1OC1Br + N -> CC(=O)OC1OC1N + Br: exchange of bromine for amino | -4.4
CC(=O)OC1OC1Br + O -> CC(=O)OC(O)C(O)Br: opening of the epoxide with water | -29.3
CC(=O)OC1OC1Br + ClCl -> CC(=O)OC1(Cl)OC1Br + Cl: chlorination of a saturated carbon | -26.7
CC(=O)OC1OC1Br + Cl -> CC(=O)OC1OC1Cl + Br: exchange of bromine for chlorine | 0.9
CC(=O)OC1OC1Br + ClCl -> CC(=O)OC1OC1(Cl)Br + Cl: chlorination of a saturated carbon | -25.4
CC(=O)OC1OC1Br + O -> CC(=O)O + OC1OC1Br: hydrolysis of the C(=O)-O bond | -2.3
CC(=O)OC1OC1Br + C -> CC + O=COC1OC1Br: exchange of groups with methane | 11.9
O=C(O)c1csc(Cc2ccccc2)n1 + ClCl -> O=C(O)c1csc(C(Cl)c2ccccc2)n1 + Cl: chlorination of a saturated carbon | -25.8
O=C(O)c1csc(Cc2ccccc2)n1 + CN -> CNC(=O)c1csc(Cc2ccccc2)n1 + O: condensation of the acid with methylamine | -9.7
O=C(O)c1csc(Cc2ccccc2)n1 + O[N+](=O)[O-] -> O=C(O)c1csc(Cc2ccccc2[N+](=O)[O-])n1 + O: nitration of the aromatic ring with nitric acid | -28.1
O=C(O)c1csc(Cc2ccccc2)n1 + ClCl -> O=C(O)c1nc(Cc2ccccc2)sc1Cl + Cl: chlorination of the aromatic ring | -21.8
O=C(O)c1csc(Cc2ccccc2)n1 + C -> Cc1csc(Cc2ccccc2)n1 + O=CO: exchange of groups with methane | 8.1
O=C(O)c1csc(Cc2ccccc2)n1 + CO -> COC(=O)c1csc(Cc2ccccc2)n1 + O: esterification with methanol | -3.3
O=C(O)c1csc(Cc2ccccc2)n1 + C -> Cc1ccccc1 + Cc1nc(C(=O)O)cs1: exchange of groups with methane | 2.8
O=C(O)c1csc(Cc2ccccc2)n1 + ClCl -> O=C(O)c1csc(Cc2cccc(Cl)c2)n1 + Cl: chlorination of the aromatic ring | -28.6
CC#CC=C(C(C)C)C1CC1 + O -> CC#CC(O)C(C(C)C)C1CC1: addition of water to the C=C bond | -3.1
CC#CC=C(C(C)C)C1CC1 + [H][H] -> CC=CC=C(C(C)C)C1CC1: hydrogenation of the C#C bond to C=C | -38.1
CC#CC=C(C(C)C)C1CC1 + BrBr -> CC#CC(Br)C(Br)(C(C)C)C1CC1: addition of bromine to the C=C bond | -21.8
CC#CC=C(C(C)C)C1CC1 + ClCl -> CC(C)C(=CC#CCCl)C1CC1 + Cl: chlorination of a saturated carbon | -24.5
CC#CC=C(C(C)C)C1CC1 + O -> CC#CCC(O)(C(C)C)C1CC1: addition of water to the C=C bond | -8.2
CC#CC=C(C(C)C)C1CC1 + ClCl -> CC#CC=C(C(C)C)C1(Cl)CC1 + Cl: chlorination of a saturated carbon | -28.5
CC#CC=C(C(C)C)C1CC1 + Cl -> CC#CCC(Cl)(C(C)C)C1CC1: addition of hydrogen chloride to the C=C bond | -12.7
CC#CC=C(C(C)C)C1CC1 + Br -> CC#CCC(Br)(C(C)C)C1CC1: addition of hydrogen bromide to the C=C bond | -13.0
Fc1nnnn1CCl + O -> OCn1nnnc1F + Cl: exchange of chlorine for hydroxyl | -0.5
Fc1nnnn1CCl + ClCl -> Fc1nnnn1C(Cl)Cl + Cl: chlorination of a saturated carbon | -22.2
CC(=O)Oc1cccc(N)n1 + ClCl -> CC(=O)Oc1ccc(Cl)c(N)n1 + Cl: chlorination of the aromatic ring | -28.9
CC(=O)Oc1cccc(N)n1 + O[N+](=O)[O-] -> CC(=O)Oc1nc(N)ccc1[N+](=O)[O-] + O: nitration of the aromatic ring with nitric acid | -27.2
CC(=O)Oc1cccc(N)n1 + O -> CC(=O)O + Nc1cccc(O)n1: hydrolysis of the C(=O)-O bond | -6.9
CC(=O)Oc1cccc(N)n1 + C -> CC + Nc1cccc(OC=O)n1: exchange of groups with methane | 9.5
CC(=O)Oc1cccc(N)n1 + ClCl -> Nc1cccc(OC(=O)CCl)n1 + Cl: chlorination of a saturated carbon | -23.0
CC(=O)Oc1cccc(N)n1 + ClCl -> CC(=O)Oc1cc(Cl)cc(N)n1 + Cl: chlorination of the aromatic ring | -29.1
CC(=O)Oc1cccc(N)n1 + O[N+](=O)[O-] -> CC(=O)Oc1cc([N+](=O)[O-])cc(N)n1 + O: nitration of the aromatic ring with nitric acid | -28.2
CC(C)c1cc(C#N)on1 + ClCl -> CC(CCl)c1cc(C#N)on1 + Cl: chlorination of a saturated carbon | -27.8
CC(C)c1cc(C#N)on1 + C -> C#N + Cc1cc(C(C)C)no1: exchange of groups with methane | 0.7
CC(C)c1cc(C#N)on1 + O[N+](=O)[O-] -> CC(C)c1noc(C#N)c1[N+](=O)[O-] + O: nitration of the aromatic ring with nitric acid | -19.9
CC(C)c1cc(C#N)on1 + O -> CC(C)c1cc(C(N)=O)on1: addition of water to the C≡N bond | -23.4
CC(C)c1cc(C#N)on1 + ClCl -> CC(C)c1noc(C#N)c1Cl + Cl: chlorination of the aromatic ring | -23.9
CC(C)c1cc(C#N)on1 + ClCl -> CC(C)(Cl)c1cc(C#N)on1 + Cl: chlorination of a saturated carbon | -30.0
CC(=O)NCC(C)(C)C(C)C + ClCl -> CC(=O)NCC(C)(C)C(C)(C)Cl + Cl: chlorination of a saturated carbon | -31.5
CC(=O)NCC(C)(C)C(C)C + ClCl -> CC(=O)NCC(C)(CCl)C(C)C + Cl: chlorination of a saturated carbon | -29.7
CC(=O)NCC(C)(C)C(C)C + C -> CC(C)C(C)(C)C + CNC(C)=O: exchange of groups with methane | 5.5
CC(=O)NCC(C)(C)C(C)C + O -> CC(=O)O + CC(C)C(C)(C)CN: hydrolysis of the C(=O)-N bond | 7.1
N#CC1CCC(S)C1 + C -> C#N + CC1CCC(S)C1: exchange of groups with methane | 9.5
N#CC1CCC(S)C1 + ClCl -> N#CC1CC(S)C(Cl)C1 + Cl: chlorination of a saturated carbon | -30.3
N#CC1CCC(S)C1 + ClCl -> N#CC1(Cl)CCC(S)C1 + Cl: chlorination of a saturated carbon | -26.1
N#CC1CCC(S)C1 + O -> NC(=O)C1CCC(S)C1: addition of water to the C≡N bond | -18.0
C[Si](C)(C)c1nnc[nH]1 + ClCl -> C[Si](C)(CCl)c1nnc[nH]1 + Cl: chlorination of a saturated carbon | -27.1
C[Si](C)(C)c1nnc[nH]1 + O[N+](=O)[O-] -> C[Si](C)(C)c1nnc([N+](=O)[O-])[nH]1 + O: nitration of the aromatic ring with nitric acid | -23.3
C[Si](C)(C)c1nnc[nH]1 + ClCl -> C[Si](C)(C)c1nnc(Cl)[nH]1 + Cl: chlorination of the aromatic ring | -26.2
O=C(NCCl)NCCc1ccccc1 + O[N+](=O)[O-] -> O=C(NCCl)NCCc1ccc([N+](=O)[O-])cc1 + O: nitration of the aromatic ring with nitric acid | -29.4
O=C(NCCl)NCCc1ccccc1 + O -> NCCl + O=C(O)NCCc1ccccc1: hydrolysis of the C(=O)-N bond | 1.1
O=C(NCCl)NCCc1ccccc1 + ClCl -> O=C(NCCl)NCCc1ccccc1Cl + Cl: chlorination of the aromatic ring | -28.7
O=C(NCCl)NCCc1ccccc1 + C -> CCc1ccccc1 + CNC(=O)NCCl: exchange of groups with methane | 7.2
O=C(NCCl)NCCc1ccccc1 + O[N+](=O)[O-] -> O=C(NCCl)NCCc1cccc([N+](=O)[O-])c1 + O: nitration of the aromatic ring with nitric acid | -29.9
O=C(NCCl)NCCc1ccccc1 + O -> NCCc1ccccc1 + O=C(O)NCCl: hydrolysis of the C(=O)-N bond | 6.3
O=C(NCCl)NCCc1ccccc1 + ClCl -> O=C(NCCl)NCC(Cl)c1ccccc1 + Cl: chlorination of a saturated carbon | -29.7
O=C(NCCl)NCCc1ccccc1 + ClCl -> O=C(NCCl)NC(Cl)Cc1ccccc1 + Cl: chlorination of a saturated carbon | -30.2
NCC(N)C(=O)O + CO -> COC(=O)C(N)CN + O: esterification with methanol | -3.0
NCC(N)C(=O)O + ClCl -> NC(Cl)C(N)C(=O)O + Cl: chlorination of a saturated carbon | -34.1
NCC(N)C(=O)O + CN -> CNC(=O)C(N)CN + O: condensation of the acid with methylamine | -8.4
NCC(N)C(=O)O -> NCCN + O=C=O: loss of carbon dioxide | -2.3
NCC(N)C(=O)O + ClCl -> NCC(N)(Cl)C(=O)O + Cl: chlorination of a saturated carbon | -30.2
NCC(N)C(=O)O + C -> CC(N)C(=O)O + CN: exchange of groups with methane | 7.5
NCC(N)C(=O)O + C -> CC(N)CN + O=CO: exchange of groups with methane | 10.5